# Electron affinities of radicals (computed, gas phase, 298.15 K, ±1.9 kJ/mol)

radical: anion, electron affinity (kJ/mol)
- CCCC#CCC[NH]: CCCC#CCC[NH-], 88